Proton affinities (computed, gas phase, 298.15 K, ±0.5 kcal/mol)

O=C(O)CC1C=CC=CC=C1

ion formed: atom; proton affinity (kcal/mol)
OC(=[OH+])CC1C=CC=CC=C1: O; 202.1

O=CC1C=CC=CC=C1

[OH+]=CC1C=CC=CC=C1: O; 198.2